Distorted molecules, calculated positions (Å) and forces (eV/Å, ±0.009). Atoms in the order of the SMILES, hydrogens last

## CCC(=C=O)P(C)C

Energy above the relaxed shape: 2.25 eV

{"atoms": ["C", "C", "C", "C", "O", "P", "C", "C", "H", "H", "H", "H", "H", "H", "H", "H", "H", "H", "H"],
 "positions": [[0.24, -2.49, 0.75], [-0.98, -1.64, 0.47], [-0.7, -0.3, -0.04], [-1.05, -0.07, -1.38], [-1.12, 0.12, -2.58], [0.14, 0.95, 0.68], [1.85, 1.05, -0.24], [-0.63, 2.48, 0.05], [0.73, -2.73, -0.15], [0.92, -2.01, 1.48], [0.0, -3.35, 1.31], [-1.68, -2.29, -0.26], [-1.51, -1.31, 1.56], [2.35, 0.2, 0.05], [2.38, 1.89, 0.31], [1.6, 1.24, -1.16], [-0.69, 2.49, -1.03], [-0.05, 3.36, 0.33], [-1.61, 2.53, 0.35]],
 "forces": [[0.28, 1.35, 1.45], [-2.86, -1.17, 2.75], [-2.62, -0.73, -7.16], [1.6, -0.24, -1.32], [-0.29, -0.39, 4.37], [3.04, 2.72, 2.14], [-1.1, 1.89, 6.73], [2.09, -0.26, -1.15], [0.79, -0.38, -0.94], [-0.04, 0.35, -0.72], [-0.68, -1.35, 0.14], [1.16, 1.79, 1.89], [0.82, -1.81, -2.65], [1.13, -2.15, -0.16], [-0.58, -0.57, -1.02], [-0.52, 0.77, -5.28], [0.22, -0.06, -0.58], [-0.08, -0.07, 0.29], [-2.36, 0.31, 1.21]]}

## C[S@](=O)C=C=CCC(F)F

Energy above the relaxed shape: 3.68 eV

{"atoms": ["C", "S", "O", "C", "C", "C", "C", "C", "F", "F", "H", "H", "H", "H", "H", "H", "H", "H"],
 "positions": [[0.81, -0.32, 3.54], [1.55, -0.23, 1.85], [2.73, 0.64, 1.96], [0.25, 0.96, 1.28], [-0.6, 0.46, 0.16], [-1.08, 0.29, -0.95], [-0.55, 0.49, -2.27], [-0.46, -0.86, -3.0], [-0.05, -0.66, -4.3], [-1.68, -1.65, -3.11], [-0.24, -0.71, 3.51], [1.43, -0.88, 4.11], [0.76, 0.8, 3.88], [0.2, 1.83, 1.57], [-2.11, -0.37, -0.63], [0.27, 0.99, -2.23], [-1.44, 1.03, -2.84], [0.31, -1.57, -2.6]],
 "forces": [[-2.52, 3.65, -1.89], [-2.03, 1.65, 0.51], [0.65, -0.19, 0.12], [-2.44, -12.07, -7.95], [7.31, 4.45, 9.8], [-5.91, -3.97, -1.02], [-8.13, -2.81, -2.86], [0.73, -2.13, -0.95], [-0.55, 0.25, 0.53], [2.09, 2.19, 0.61], [0.98, 0.16, -0.09], [1.91, -1.72, 2.03], [0.28, -2.26, -0.43], [-0.49, 8.29, 3.16], [2.11, 1.67, -2.1], [4.89, 2.75, -0.29], [2.18, -0.63, 0.73], [-1.04, 0.72, 0.1]]}

## O=C(O)c1cc(=O)cco1

Energy above the relaxed shape: 0.38 eV

{"atoms": ["O", "C", "O", "C", "C", "C", "O", "C", "C", "O", "H", "H", "H", "H"],
 "positions": [[-2.8, 0.94, -0.41], [-2.03, 0.05, -0.57], [-2.33, -1.12, -1.17], [-0.6, 0.08, -0.14], [0.28, -0.92, -0.32], [1.67, -0.78, 0.15], [2.5, -1.66, 0.01], [1.93, 0.5, 0.78], [0.96, 1.42, 0.9], [-0.27, 1.37, 0.52], [-3.26, -1.06, -1.42], [-0.03, -1.83, -0.81], [2.92, 0.71, 1.16], [1.09, 2.39, 1.36]],
 "forces": [[-0.03, 0.01, -0.01], [0.15, 0.3, 0.17], [0.07, -0.03, 0.01], [0.11, 1.96, 0.9], [-0.12, 0.56, 0.21], [0.35, 0.32, 0.24], [-0.09, -0.09, -0.07], [0.01, -0.39, -0.17], [1.7, 1.25, 1.06], [-2.63, -3.98, -2.51], [-0.01, 0.01, 0.0], [-0.08, 0.0, -0.02], [-0.05, 0.01, -0.01], [0.63, 0.07, 0.21]]}

## NC(=O)/C=C\C=N\c1cccs1

Energy above the relaxed shape: 0.40 eV

{"atoms": ["N", "C", "O", "C", "C", "C", "N", "C", "C", "C", "C", "S", "H", "H", "H", "H", "H", "H", "H", "H"],
 "positions": [[4.05, -1.55, -0.81], [2.81, -1.12, -0.48], [1.81, -1.84, -0.73], [2.81, 0.23, 0.11], [1.7, 0.92, 0.45], [0.31, 0.54, 0.18], [-0.59, 1.36, 0.6], [-1.94, 0.97, 0.41], [-2.52, -0.28, 0.17], [-3.92, -0.23, 0.06], [-4.42, 1.06, 0.28], [-3.1, 2.18, 0.51], [4.93, -0.99, -0.69], [4.11, -2.45, -1.28], [3.8, 0.63, 0.35], [1.83, 1.94, 0.88], [0.17, -0.43, -0.32], [-1.94, -1.19, 0.09], [-4.55, -1.06, -0.08], [-5.39, 1.37, 0.23]],
 "forces": [[2.14, 0.18, -0.15], [-1.49, -1.12, -0.88], [1.56, 1.47, 0.69], [-0.11, -0.15, 0.46], [0.0, 1.41, 0.05], [1.03, -0.53, 0.15], [-1.08, -0.59, -0.35], [0.86, -1.19, -0.28], [1.02, 0.37, 0.1], [-0.21, 2.29, 0.73], [3.68, -1.43, -0.34], [-1.62, 0.3, 0.19], [-1.85, -0.96, -0.15], [-0.01, 0.37, 0.23], [-0.48, -0.01, -0.11], [-0.19, -1.1, -0.33], [-0.31, 0.64, 0.25], [-0.08, 0.09, 0.01], [-0.57, -0.9, -0.23], [-2.29, 0.85, -0.06]]}